Calculated conformers (gas phase, atoms numbered as in the SMILES, hydrogens last, ±0.4 kJ/mol)

**CC(=O)C[C@H]1O[C@H]1CF**

conformer: shape | ΔE (kJ/mol)
1: C1-C2-C4-C5 -163°; C2-C4-C5-O6 -147°; O6-C7-C8-F9 -83° | 0.0
2: C1-C2-C4-C5 152°; C2-C4-C5-O6 -163°; O6-C7-C8-F9 134° | 2.0
3: C1-C2-C4-C5 -165°; C2-C4-C5-O6 92°; O6-C7-C8-F9 158° | 2.4
4: C1-C2-C4-C5 69°; C2-C4-C5-O6 14°; O6-C7-C8-F9 160° | 4.6

**CC(=O)C[C@H]1O[C@@H]1CF**

1: C1-C2-C4-C5 -179°; C2-C4-C5-O6 -158°; O6-C7-C8-F9 85° | 0.0
2: C1-C2-C4-C5 -87°; C2-C4-C5-O6 76°; O6-C7-C8-F9 -165° | 2.5
3: C1-C2-C4-C5 97°; C2-C4-C5-O6 -36°; O6-C7-C8-F9 83° | 2.6
4: C1-C2-C4-C5 -160°; C2-C4-C5-O6 86°; O6-C7-C8-F9 -163° | 2.9
5: C1-C2-C4-C5 173°; C2-C4-C5-O6 -169°; O6-C7-C8-F9 -170° | 4.4

**CSc1ccc(O[C@H]2CSc3nc[nH]c32)nc1**

1: C1-S2-C3-C4 76°; C5-C6-O7-C8 -178°; C6-O7-C8-C9 172° | 0.0
2: C1-S2-C3-C4 -76°; C5-C6-O7-C8 -177°; C6-O7-C8-C9 173° | 0.0
3: C1-S2-C3-C4 81°; C5-C6-O7-C8 -171°; C6-O7-C8-C9 171° | 4.2

**C=CO[C@H](/C=C/B(O)O)[C@H]1CO1**

1: C1-C2-O3-C4 2°; C2-O3-C4-C5 -75°; O3-C4-C5-C6 143°; C5-C6-B7-O8 178°; C6-B7-O8-H19 -1° | 0.0
2: C1-C2-O3-C4 2°; C2-O3-C4-C5 -76°; O3-C4-C5-C6 141°; C5-C6-B7-O8 7°; C6-B7-O8-H19 2° | 0.0
3: C1-C2-O3-C4 -6°; C2-O3-C4-C5 -161°; O3-C4-C5-C6 134°; C5-C6-B7-O8 -167°; C6-B7-O8-H19 -180° | 1.9

**C=CO[C@H](/C=C/B(O)O)[C@@H]1CO1**

1: C1-C2-O3-C4 6°; C2-O3-C4-C5 -82°; O3-C4-C5-C6 -4°; C5-C6-B7-O8 179°; C6-B7-O8-H19 0° | 0.0
2: C1-C2-O3-C4 6°; C2-O3-C4-C5 -82°; O3-C4-C5-C6 -3°; C5-C6-B7-O8 -1°; C6-B7-O8-H19 1° | 1.7
3: C1-C2-O3-C4 -177°; C2-O3-C4-C5 -158°; O3-C4-C5-C6 140°; C5-C6-B7-O8 0°; C6-B7-O8-H19 180° | 6.8

**C=CO[C@H](/C=C\B(O)O)[C@H]1CO1**

1: C1-C2-O3-C4 -174°; C2-O3-C4-C5 -177°; O3-C4-C5-C6 71°; C5-C6-B7-O8 151°; C6-B7-O8-H19 179° | 0.0
2: C1-C2-O3-C4 0°; C2-O3-C4-C5 -79°; O3-C4-C5-C6 142°; C5-C6-B7-O8 2°; C6-B7-O8-H19 -178° | 0.2
3: C1-C2-O3-C4 -2°; C2-O3-C4-C5 -163°; O3-C4-C5-C6 81°; C5-C6-B7-O8 -37°; C6-B7-O8-H19 -4° | 14.6
4: C1-C2-O3-C4 168°; C2-O3-C4-C5 -73°; O3-C4-C5-C6 170°; C5-C6-B7-O8 147°; C6-B7-O8-H19 -179° | 16.9
5: C1-C2-O3-C4 6°; C2-O3-C4-C5 -81°; O3-C4-C5-C6 -29°; C5-C6-B7-O8 113°; C6-B7-O8-H19 177° | 20.4